# Geometry and vibrations, computed (gas phase, Å, at the energy minimum)

## CSc1nc(NC(C)=O)[nH]c1C(F)F, C7H9F2N3OS

23
CSc1nc(NC(C)=O)[nH]c1C(F)F C7H9F2N3OS
C 1.336 0.890 -0.486
C -0.644 -2.814 0.120
H -0.971 -4.607 1.194
H -1.138 4.822 0.738
H -1.756 3.175 0.990
C -1.058 3.784 0.424
F 3.645 0.813 -0.886
C -1.554 -3.915 0.589
H -1.914 -4.456 -0.282
H 1.235 -1.232 -0.949
S 0.632 3.266 0.792
H 2.549 2.429 -1.311
N 0.898 -0.418 -0.456
N -0.442 0.735 0.897
C 2.465 1.345 -1.316
O 0.265 -3.007 -0.668
H -1.650 -1.447 1.299
H -2.397 -3.554 1.171
F 2.312 0.916 -2.602
H -1.261 3.706 -0.640
C -0.164 -0.434 0.373
N -0.895 -1.578 0.650
C 0.506 1.580 0.358

Harmonic vibrations (cm^-1): 21, 29, 49, 62, 74, 97, 126, 133, 148, 179, 236, 273, 310, 335, 378, 472, 490, 513, 528, 581, 622, 635, 670, 724, 730, 740, 774, 857, 975, 981, 998, 1022, 1061, 1065, 1072, 1076, 1134, 1225, 1251, 1254, 1353, 1373, 1396, 1408, 1428, 1454, 1472, 1480, 1494, 1502, 1556, 1607, 1643, 1748, 3056, 3062, 3130, 3145, 3151, 3158, 3162, 3589, 3651
Zero-point energy: 442 kJ/mol
Entropy at 298.15 K (vibrations below 60 cm^-1 counted as 60): 520.9 J/(mol K)
Rotational constants (GHz): 0.798, 0.387, 0.280

## [O-]/[O+]=C/c1cccs1, C5H4O2S

12
[O-]/[O+]=C/c1cccs1 C5H4O2S
S -1.599 0.471 -0.038
C 0.065 0.183 0.305
H -2.388 -0.598 -2.072
C 0.649 -0.615 -0.659
O 0.776 1.894 3.351
C -0.261 -0.990 -1.672
C -1.511 -0.472 -1.461
C 0.730 0.705 1.447
O 0.087 1.433 2.275
H 1.687 -0.910 -0.625
H 1.773 0.513 1.664
H -0.009 -1.614 -2.514

Harmonic vibrations (cm^-1): 106, 126, 174, 309, 387, 415, 497, 578, 653, 725, 726, 774, 837, 878, 906, 926, 946, 1072, 1102, 1235, 1272, 1308, 1363, 1447, 1481, 1556, 3183, 3217, 3233, 3254
Zero-point energy: 207 kJ/mol
Entropy at 298.15 K (vibrations below 60 cm^-1 counted as 60): 353.2 J/(mol K)
Rotational constants (GHz): 5.075, 1.064, 0.879

## [O-]/[O+]=C\c1cccs1, C5H4O2S

12
[O-]/[O+]=C\c1cccs1 C5H4O2S
H 0.545 -1.934 0.660
O 0.775 1.907 1.961
H 1.179 0.012 2.352
H -0.597 -2.282 -1.677
O 0.225 2.771 1.049
C -0.460 -1.324 -1.201
S -0.521 1.224 -0.773
H -1.361 0.013 -2.699
C -0.867 -0.123 -1.751
C 0.740 0.674 1.618
C 0.192 0.201 0.418
C 0.149 -1.141 0.044

Harmonic vibrations (cm^-1): 138, 171, 188, 341, 457, 511, 542, 592, 691, 741, 749, 799, 830, 870, 882, 895, 935, 1085, 1092, 1251, 1286, 1312, 1361, 1449, 1503, 1569, 3206, 3214, 3228, 3243
Zero-point energy: 210 kJ/mol
Entropy at 298.15 K (vibrations below 60 cm^-1 counted as 60): 342.8 J/(mol K)
Rotational constants (GHz): 4.139, 1.490, 1.096